Conformers (computed, isolated molecules, atoms numbered as in the SMILES, hydrogens last, ±0.4 kJ/mol)

C=CN1CCCN[C@H]1C(=O)Nc1ccc(B(O)O)cc1N(C)C:

conformer: shape | relative energy (kJ/mol)
- 1: C1-C2-N3-C4 -153°; N7-C8-C9-O10 143°; C8-C9-N11-C12 178°; C9-N11-C12-C13 1°; C14-C15-B16-O17 -176° | 0.00
- 2: C1-C2-N3-C4 11°; N7-C8-C9-O10 150°; C8-C9-N11-C12 -178°; C9-N11-C12-C13 -3°; C14-C15-B16-O17 -180° | 4.13
- 3: C1-C2-N3-C4 -162°; N7-C8-C9-O10 -8°; C8-C9-N11-C12 179°; C9-N11-C12-C13 -11°; C14-C15-B16-O17 -1° | 7.16
- 4: C1-C2-N3-C4 136°; N7-C8-C9-O10 -95°; C8-C9-N11-C12 -176°; C9-N11-C12-C13 17°; C14-C15-B16-O17 0° | 10.16
- 5: C1-C2-N3-C4 -2°; N7-C8-C9-O10 -31°; C8-C9-N11-C12 161°; C9-N11-C12-C13 -114°; C14-C15-B16-O17 1° | 36.78

C=CN1CCCN[C@H]1NCCO:

- 1: C1-C2-N3-C4 15°; N7-C8-N9-C10 -167°; C8-N9-C10-C11 171°; N9-C10-C11-O12 -63°; C10-C11-O12-H29 172° | 0.00
- 2: C1-C2-N3-C4 15°; N7-C8-N9-C10 -168°; C8-N9-C10-C11 167°; N9-C10-C11-O12 -61°; C10-C11-O12-H29 -69° | 1.30
- 3: C1-C2-N3-C4 18°; N7-C8-N9-C10 -175°; C8-N9-C10-C11 42°; N9-C10-C11-O12 -80°; C10-C11-O12-H29 18° | 1.81
- 4: C1-C2-N3-C4 -10°; N7-C8-N9-C10 -64°; C8-N9-C10-C11 175°; N9-C10-C11-O12 -63°; C10-C11-O12-H29 172° | 4.58
- 5: C1-C2-N3-C4 -13°; N7-C8-N9-C10 179°; C8-N9-C10-C11 168°; N9-C10-C11-O12 -57°; C10-C11-O12-H29 41°; hydrogen bond O12-H···N9 2.25 Å | 9.30

C=CN1CCO[C@H]1C(=O)Oc1cccc2c(F)cccc12:

- 1: C1-C2-N3-C4 -15°; O6-C7-C8-O9 -148°; C7-C8-O10-C11 169°; C8-O10-C11-C12 102° | 0.00
- 2: C1-C2-N3-C4 12°; O6-C7-C8-O9 -137°; C7-C8-O10-C11 179°; C8-O10-C11-C12 96° | 1.34
- 3: C1-C2-N3-C4 161°; O6-C7-C8-O9 24°; C7-C8-O10-C11 -169°; C8-O10-C11-C12 -98° | 1.83
- 4: C1-C2-N3-C4 -16°; O6-C7-C8-O9 -147°; C7-C8-O10-C11 178°; C8-O10-C11-C12 -77° | 3.65
- 5: C1-C2-N3-C4 -17°; O6-C7-C8-O9 20°; C7-C8-O10-C11 -173°; C8-O10-C11-C12 94° | 3.80

C=CN1CN[C@](C)(Cl)[C@@]1(NN)C(=O)O:

- 1: C1-C2-N3-C4 27°; C6-C9-N10-N11 -177°; C9-N10-N11-H25 -164°; C6-C9-C12-O13 37°; C9-C12-O14-H27 -5°; hydrogen bond N5-H···O13 2.24 Å | 0.00
- 2: C1-C2-N3-C4 15°; C6-C9-N10-N11 -91°; C9-N10-N11-H25 -28°; C6-C9-C12-O13 -118°; C9-C12-O14-H27 177° | 6.10
- 3: C1-C2-N3-C4 -166°; C6-C9-N10-N11 -97°; C9-N10-N11-H25 -37°; C6-C9-C12-O13 -113°; C9-C12-O14-H27 178°; hydrogen bond N10-H···O13 2.13 Å | 7.31
- 4: C1-C2-N3-C4 14°; C6-C9-N10-N11 -151°; C9-N10-N11-H25 34°; C6-C9-C12-O13 82°; C9-C12-O14-H27 -6° | 9.95
- 5: C1-C2-N3-C4 15°; C6-C9-N10-N11 -69°; C9-N10-N11-H25 -81°; C6-C9-C12-O13 -83°; C9-C12-O14-H27 179° | 10.66

C=CN1CN[C@H]2[C@H]1CCN([C@@H](C)S[C@H]1CCCCS1)[C@@H]2C(=O)OC:

- 1: C1-C2-N3-C4 -17°; C9-N10-C11-C12 -64°; N10-C11-S13-C14 127°; C11-S13-C14-C15 -63°; N10-C20-C21-O22 -23° | 0.00
- 2: C1-C2-N3-C4 153°; C9-N10-C11-C12 149°; N10-C11-S13-C14 58°; C11-S13-C14-C15 70°; N10-C20-C21-O22 -61° | 0.85
- 3: C1-C2-N3-C4 148°; C9-N10-C11-C12 -65°; N10-C11-S13-C14 126°; C11-S13-C14-C15 -64°; N10-C20-C21-O22 -21° | 4.17
- 4: C1-C2-N3-C4 -16°; C9-N10-C11-C12 44°; N10-C11-S13-C14 -53°; C11-S13-C14-C15 140°; N10-C20-C21-O22 175° | 4.74
- 5: C1-C2-N3-C4 -17°; C9-N10-C11-C12 78°; N10-C11-S13-C14 66°; C11-S13-C14-C15 160°; N10-C20-C21-O22 -89° | 5.69

C=CN1CN[C@H]2[C@H]1CCN([C@@H](C)S[C@@H]1CCCCS1)[C@@H]2C(=O)OC:

- 1: C1-C2-N3-C4 149°; C9-N10-C11-C12 81°; N10-C11-S13-C14 48°; C11-S13-C14-C15 -168°; N10-C20-C21-O22 -76°; N5 on C6 equatorial; N3 on C7 equatorial; C11 on N10 equatorial; C21 on C20 equatorial; S13 on C14 equatorial | 0.00
- 2: C1-C2-N3-C4 17°; C9-N10-C11-C12 -63°; N10-C11-S13-C14 103°; C11-S13-C14-C15 179°; N10-C20-C21-O22 133° | 14.04
- 3: C1-C2-N3-C4 -17°; C9-N10-C11-C12 24°; N10-C11-S13-C14 -36°; C11-S13-C14-C15 -60°; N10-C20-C21-O22 84°; N5 on C6 equatorial; N3 on C7 equatorial; C11 on N10 axial; C21 on C20 equatorial; S13 on C14 axial | 26.05
- 4: C1-C2-N3-C4 -16°; C9-N10-C11-C12 170°; N10-C11-S13-C14 153°; C11-S13-C14-C15 -94°; N10-C20-C21-O22 -73° | 28.91
- 5: C1-C2-N3-C4 152°; C9-N10-C11-C12 169°; N10-C11-S13-C14 171°; C11-S13-C14-C15 88°; N10-C20-C21-O22 117° | 35.46